**Conformers of COC(=O)c1cccc(S)n1, calculated (gas phase, atoms numbered as in the SMILES, hydrogens last, ±0.1 kcal/mol)**

{"conformer": "1", "shape": "C1-O2-C3-O4 0°; O2-C3-C5-C6 -179°; C8-C9-S10-H18 -180°", "delta_e_kcal_per_mol": 0.00}
{"conformer": "2", "shape": "C1-O2-C3-O4 0°; O2-C3-C5-C6 179°; C8-C9-S10-H18 0°", "delta_e_kcal_per_mol": 1.07}
{"conformer": "3", "shape": "C1-O2-C3-O4 0°; O2-C3-C5-C6 0°; C8-C9-S10-H18 -180°", "delta_e_kcal_per_mol": 1.10}
{"conformer": "4", "shape": "C1-O2-C3-O4 0°; O2-C3-C5-C6 2°; C8-C9-S10-H18 -1°", "delta_e_kcal_per_mol": 2.42}